Geometry (computed, gas phase, Å, at the energy minimum)

NS(=O)(=O)c1[nH]ncc1C[C@@H]1Cc2nnncc2[C@H]1Cl, C10H11ClN6O2S

31
C10H11ClN6O2S
H 1.3540 1.4668 2.2392
H -0.1726 2.7910 0.5793
H 0.9476 -0.2308 2.4447
C 1.4385 0.3553 0.4541
O 0.6520 -2.4895 1.4133
N 2.1977 -0.5051 -1.4295
N 2.4574 0.7963 -1.5411
N 0.2831 -2.9321 -1.0679
H 2.4641 -1.1396 -2.1624
C -1.5711 -0.1959 1.3365
C 1.5953 -0.8247 -0.2588
H 2.1153 2.3794 -0.2311
N -1.9841 -0.5801 -2.3333
C -0.9879 2.0897 0.7277
C 0.8164 0.6292 1.7908
H -0.6813 -2.6243 -0.9599
C -1.4123 1.6022 -1.8315
C -1.6670 0.0008 -0.1445
H -1.1606 -1.1623 1.6140
Cl -2.4014 3.0802 1.2338
N -1.9594 -0.9289 -1.0390
H 0.3982 -3.9051 -1.3131
N -1.7354 0.6454 -2.7252
O 2.4807 -3.2487 -0.0753
H -2.5712 -0.1048 1.7658
C -1.3566 1.3084 -0.4948
C -0.6837 0.9889 1.7685
H -1.1955 2.5747 -2.2506
S 1.2864 -2.4989 0.1341
C 2.0055 1.3214 -0.4059
H -0.9522 1.3412 2.7620

Rotational constants (GHz): 0.496, 0.246, 0.233

C#C/C(C)=C\CF, C6H7F

14
C6H7F
C 0.3394 -1.3506 1.4713
H -2.0980 2.5552 1.4281
C 0.5497 -0.9134 0.0658
C 0.3219 0.6200 -1.8879
C -0.7791 1.0975 0.2940
F -0.0842 -2.6771 1.4854
C 0.0461 0.2091 -0.4695
H 1.1679 -1.5555 -0.5495
H 1.2692 -1.3102 2.0401
H 0.8570 1.5690 -1.9116
C -1.4808 1.8784 0.8911
H 0.9194 -0.1339 -2.3949
H -0.4169 -0.7477 1.9693
H -0.6117 0.7591 -2.4317

Rotational constants (GHz): 3.876, 1.670, 1.226